Deprotonation enthalpies (computed, isolated molecules, 298.15 K, ±2 kJ/mol):

O=C1NC(c2ccncc2)C1OC(F)(F)F:

ion formed: atom, deprotonation enthalpy (kJ/mol)
- O=C1[N-]C(c2ccncc2)C1OC(F)(F)F: N, 1409.4
- O=C1NC(c2ccncc2)[C-]1OC(F)(F)F: C, 1483.2

N#CCC1CCC1c1ccccc1:

- N#C[CH-]C1CCC1c1ccccc1: C, 1536.3

O=C(NCF)NCCl:

- O=C([N-]CF)NCCl: N, 1436.0

CN(C)COC(=O)C(N)C(C)(C)C:

- CN(C)COC(=O)[C-](N)C(C)(C)C: C, 1559.4
- CN(C)COC(=O)C([NH-])C(C)(C)C: N, 1594.5

CC(=O)ON1CCC(F)C1:

- [CH2-]C(=O)ON1CCC(F)C1: C, 1532.0

C#CCNC(=O)c1cccc(S)c1:

- C#CCNC(=O)c1cccc([S-])c1: S, 1392.5
- C#CC[N-]C(=O)c1cccc(S)c1: N, 1440.8
- [C-]#CCNC(=O)c1cccc(S)c1: C, 1537.0

CCNC(=O)OCCN:

- CC[N-]C(=O)OCCN: N, 1498.8
- CCNC(=O)OCC[NH-]: N, 1638.7

CC(CCCO)c1ccccc1:

- CC(CCC[O-])c1ccccc1: O, 1546.5

N#CC(Cc1ccco1)=NO:

- N#CC(Cc1ccco1)=N[O-]: O, 1409.9

C#CCC(=O)N(C)CC(F)(F)F:

- C#C[CH-]C(=O)N(C)CC(F)(F)F: C, 1469.7
- [C-]#CCC(=O)N(C)CC(F)(F)F: C, 1532.8